Calculated electron affinities of radicals (isolated molecules, 298.15 K, ±2 kJ/mol)

radical: anion | electron affinity (kJ/mol)
[NH]C(=O)c1cccc2ccc(Br)cc12: [NH-]C(=O)c1cccc2ccc(Br)cc12 | 315.7